Calculated electron affinities of radicals (isolated molecules, 298.15 K, machine-learned potential, ±2 kJ/mol)

radical                   anion                      electron affinity (kJ/mol)
C=CC[N]C(=O)c1cccc(Br)c1  C=CC[N-]C(=O)c1cccc(Br)c1  314.2